## Conformers of CC(C)(C)CC(=O)/C=C/CC(N)=O, calculated (isolated molecules, atoms numbered as in the SMILES, hydrogens last, from a machine-learned potential, ±0.1 kcal/mol)

conformer: shape | ΔE (kcal/mol)
1: C1-C2-C5-C6 -58°; C2-C5-C6-O7 -81°; C5-C6-C8-C9 4°; C8-C9-C10-C11 128°; C9-C10-C11-N12 -144° | 0.00
2: C1-C2-C5-C6 67°; C2-C5-C6-O7 -77°; C5-C6-C8-C9 3°; C8-C9-C10-C11 112°; C9-C10-C11-N12 -30° | 0.01
3: C1-C2-C5-C6 61°; C2-C5-C6-O7 2°; C5-C6-C8-C9 1°; C8-C9-C10-C11 -130°; C9-C10-C11-N12 139° | 0.34
4: C1-C2-C5-C6 180°; C2-C5-C6-O7 0°; C5-C6-C8-C9 -2°; C8-C9-C10-C11 125°; C9-C10-C11-N12 -121° | 0.46